Isomers, calculated (isolated molecules, 298.15 K)

C14H24N2OSSi (±1.2 kJ/mol)

isomer                                                     ΔH relative to the lowest isomer listed (kJ/mol)
C[C@@H]1CN[C@H]2S[C@@H]2[C@@H]1C#CC[Si](C)(C)[C@@H]1CNOC1  0
C[C@@H]1CN[C@H]2S[C@@H]2[C@@H]1C#CC[Si](C)(C)[C@H]1CNOC1   2
C[C@@H]1CN[C@@H]2S[C@H]2[C@H]1C#CC[Si](C)(C)[C@H]1CNOC1    5
C[C@@H]1CN[C@@H]2S[C@H]2[C@@H]1C#CC[Si](C)(C)[C@@H]1CNOC1  7

C11H16N2O (±3 kJ/mol)

isomer                               ΔH relative to the lowest isomer listed (kJ/mol)
Cc1cncn1C(=O)CC1CCCC1                0
CC(=O)NCc1ccccc1N(C)C                15
CC(C)(C)[C@@H]1Cc2[nH]cc(C(N)=O)c21  103
c1cnnc(COC2CCCCC2)c1                 143